## Binding of pairs of molecules, computed (isolated molecules, best geometry found, against the relaxed molecules far apart, machine-learned potential, ±0.4 kJ/mol)

pair                                      energy gained on contact (kJ/mol)
O[C@@H](Cl)CCl with O=c1cc[nH]c(=O)[nH]1  54
F[C@@H]1C=N1 with C1CO1                   19
N#C[C@@H](O)CBr with Oc1ccccc1            23
CP(C)/C=C/P with S                        14
ClC(Cl)Cl with Cc1ccccc1                  26
C/N=N/CCF with CN(C)C                     18
C[NH3+] with C#N                          83
OCCP with N#Cc1ccccc1                     20

21
O[C@@H](Cl)CCl and O=c1cc[nH]c(=O)[nH]1, energy gained on contact 54 kJ/mol
O 0.9554 -1.8303 -0.5609
C 0.6667 -2.0106 -1.8890
Cl 1.9172 -3.0331 -2.7087
C -0.6388 -2.7558 -2.0199
Cl -1.9762 -1.7340 -1.4142
H 1.5463 -1.0579 -0.4492
H 0.6567 -1.0760 -2.4474
H -0.6115 -3.6568 -1.4155
H -0.8549 -2.9923 -3.0548
O 0.1759 4.0719 2.4178
C -0.0250 2.9784 1.9385
C -1.2619 2.2187 2.0110
C -1.3305 1.0076 1.4330
N -0.2648 0.4538 0.7693
C 0.9383 1.0912 0.6381
O 1.8922 0.6068 0.0408
N 0.9938 2.3230 1.2291
H -2.0987 2.6508 2.5313
H -2.2204 0.3977 1.4540
H -0.3342 -0.4624 0.3438
H 1.8744 2.8093 1.1529

13
F[C@@H]1C=N1 and C1CO1, energy gained on contact 19 kJ/mol
F 0.1646 -3.1488 -0.1718
C 0.3888 -1.8938 0.3125
C 0.0538 -1.6125 1.6651
N -0.8073 -1.1911 0.8351
H 1.0956 -1.3478 -0.2910
H 0.2022 -1.6554 2.7314
C -0.3161 1.1947 -1.3460
C -0.0944 1.9535 -0.1196
O 0.9009 1.0484 -0.6048
H -0.9700 0.3337 -1.3131
H -0.2033 1.6869 -2.3022
H 0.1775 2.9985 -0.1812
H -0.5922 1.6337 0.7857

23
N#C[C@@H](O)CBr and Oc1ccccc1, energy gained on contact 23 kJ/mol
N 1.9909 1.0522 0.7142
C 1.6456 1.3127 -0.3583
C 1.2080 1.6459 -1.7360
O -0.1671 1.4491 -1.8973
C 1.5223 3.1071 -1.9924
Br 1.2602 3.5409 -3.8572
H 1.7920 1.0270 -2.4231
H -0.3548 0.5060 -1.7884
H 2.5568 3.3311 -1.7568
H 0.8535 3.7387 -1.4172
O -0.5472 -1.2447 -1.1687
C -0.7770 -1.4271 0.1789
C -0.4588 -2.6188 0.8135
C -0.7014 -2.7495 2.1769
C -1.2545 -1.6970 2.8950
C -1.5668 -0.5092 2.2414
C -1.3326 -0.3665 0.8804
H -0.2043 -2.0590 -1.5430
H -0.0205 -3.4349 0.2527
H -0.4506 -3.6754 2.6740
H -1.4373 -1.7990 3.9544
H -1.9923 0.3164 2.7933
H -1.5641 0.5540 0.3638